# Electron affinities of radicals, computed (gas phase, 298.15 K, from a machine-learned potential, ±2 kJ/mol)

| radical | anion | electron affinity (kJ/mol) |
| --- | --- | --- |
| C#CCN(C)C(=O)[CH]N | C#CCN(C)C(=O)[CH-]N | 101 |
| C#CCN(C)C(=O)[CH]O | C#CCN(C)C(=O)[CH-]O | 127 |
| C#CCN(C)C(=O)C[NH] | C#CCN(C)C(=O)C[NH-] | 135 |
| C=CCN(C)C(=O)[CH]C | C=CCN(C)C(=O)[CH-]C | 140 |
| C#CCN(C)C(=O)[CH]C | C#CCN(C)C(=O)[CH-]C | 148 |
| C=C[CH]C(=O)N(C)CC | C=C[CH-]C(=O)N(C)CC | 152 |
| C=C[CH]C(=O)N(C)C | C=C[CH-]C(=O)N(C)C | 152 |
| C#CCN(C)C(=O)[CH]S | C#CCN(C)C(=O)[CH-]S | 159 |
| [CH2]C(=O)N(C)CCC=C | C=CCCN(C)C([CH2-])=O | 159 |
| [CH2]C(=O)N(C)CC(=C)C | C=C(C)CN(C)C([CH2-])=O | 165 |
| C#CCCN(C)C([CH2])=O | C#CCCN(C)C([CH2-])=O | 167 |
| C=C[CH]C(=O)N(C)CS | C=C[CH-]C(=O)N(C)CS | 170 |
| C#C[CH]C(=O)N(C)CS | C#C[CH-]C(=O)N(C)CS | 208 |
| C#CCN(C)C(=O)C[O] | C#CCN(C)C(=O)C[O-] | 250 |
| C#CCN(C)C(=O)C[S] | C#CCN(C)C(=O)C[S-] | 251 |
| C=CCC(=O)N(C)C[S] | C=CCC(=O)N(C)C[S-] | 254 |
| C#CCC(=O)N(C)C[S] | C#CCC(=O)N(C)C[S-] | 262 |
| [C]#CCCN(C)C(C)=O | [C-]#CCCN(C)C(C)=O | 308 |
| [C]#CCN(C)C(=O)CC | [C-]#CCN(C)C(=O)CC | 324 |
| [C]#CCN(C)C(=O)CN | [C-]#CCN(C)C(=O)CN | 336 |
| [C]#CCN(C)C(=O)CO | [C-]#CCN(C)C(=O)CO | 340 |
| [C]#CCN(C)C(=O)CS | [C-]#CCN(C)C(=O)CS | 348 |
| [C]#CCC(=O)N(C)CS | [C-]#CCC(=O)N(C)CS | 354 |